Heats of reaction (computed, gas phase, 298.15 K, ±0.6 kcal/mol)

reaction	type	ΔH (kcal/mol)	ΔG (kcal/mol)	log10 K
O=C(O)C1CC(Cl)CO1 → O=C(O)C1C=CCO1 + Cl (hydrogen chloride)	loss of hydrogen chloride	14.2	2.9	-2.1
O=C(O)C1CC(Cl)CO1 + CN (methylamine) → CNC(=O)C1CC(Cl)CO1 + O (water)	condensation of the acid with methylamine	-10.4	-10.0	7.3
O=C(O)C1CC(O)CO1 + CN (methylamine) → CNC(=O)C1CC(O)CO1 + O (water)	condensation of the acid with methylamine	-10.0	-9.8	7.2
O=C(O)C1CC(O)CO1 + ClCl (chlorine) → O=C(O)C1OCC(O)C1Cl + Cl (hydrogen chloride)	chlorination of a saturated carbon	-26.8	-26.2	19.2
O=C(O)C1CC(S)CO1 + ClCl (chlorine) → O=C(O)C1CC(S)C(Cl)O1 + Cl (hydrogen chloride)	chlorination of a saturated carbon	-32.0	-31.3	22.9
O=C(O)C1CC(S)CO1 + C (methane) → CC1CC(S)CO1 + O=CO (formic acid)	exchange of groups with methane	6.3	4.3	-3.1
O=C(O)C1CC([N+](=O)[O-])CO1 + 3 [H][H] (hydrogen) → NC1COC(C(=O)O)C1 + 2 O (water)	reduction of the nitro group with hydrogen	-106.9	-102.5	75.1
O=C(O)C1CC([N+](=O)[O-])CO1 + ClCl (chlorine) → O=C(O)C1(Cl)CC([N+](=O)[O-])CO1 + Cl (hydrogen chloride)	chlorination of a saturated carbon	-29.1	-28.2	20.6
O=C(O)C1CCOC1 → C1CCOC1 (tetrahydrofuran) + O=C=O (carbon dioxide)	loss of carbon dioxide	-5.6	-16.2	11.8
O=C(O)C1CCOC1 + ClCl (chlorine) → O=C(O)C1COC(Cl)C1 + Cl (hydrogen chloride)	chlorination of a saturated carbon	-34.6	-33.9	24.9
O=C(O)C1COC(Br)C1 → BrC1CCCO1 + O=C=O (carbon dioxide)	loss of carbon dioxide	-6.8	-17.8	13.0
O=C(O)C1COC(Br)C1 + ClCl (chlorine) → O=C(O)C1(Cl)COC(Br)C1 + Cl (hydrogen chloride)	chlorination of a saturated carbon	-24.8	-23.7	17.4
O=C(O)C1COC(C(=O)O)C1 + C (methane) → CC1COC(C(=O)O)C1 + O=CO (formic acid)	exchange of groups with methane	7.1	5.1	-3.7
O=C(O)C1COC(C(=O)O)C1 + ClCl (chlorine) → O=C(O)C1COC(C(=O)O)C1Cl + Cl (hydrogen chloride)	chlorination of a saturated carbon	-27.8	-26.9	19.7
O=C(O)C1COC(Cl)C1 + C (methane) → CC1COC(Cl)C1 + O=CO (formic acid)	exchange of groups with methane	8.1	6.0	-4.4
O=C(O)C1COC(Cl)C1 + ClCl (chlorine) → O=C(O)C1CC(Cl)OC1Cl + Cl (hydrogen chloride)	chlorination of a saturated carbon	-30.9	-30.1	22.1